# Computed vibrations of COCNS(=O)(=O)c1cccc(C(C)(C)C)c1, C12H19NO3S (isolated molecules, harmonic)

Vibrational wavenumbers, cm⁻¹: 27, 34, 42, 56, 110, 119, 130, 146, 208, 228, 236, 240, 250, 267, 290, 314, 321, 329, 339, 356, 360, 386, 398, 438, 461, 485, 535, 544, 565, 602, 637, 687, 714, 784, 810, 864, 895, 933, 941, 948, 953, 957, 964, 1002, 1014, 1048, 1055, 1065, 1112, 1117, 1122, 1152, 1170, 1182, 1194, 1201, 1232, 1245, 1247, 1303, 1321, 1324, 1343, 1394, 1400, 1403, 1422, 1432, 1451, 1459, 1483, 1488, 1491, 1495, 1498, 1509, 1511, 1514, 1516, 1517, 1528, 1624, 1645, 3007, 3027, 3030, 3034, 3051, 3081, 3104, 3106, 3109, 3111, 3113, 3118, 3126, 3148, 3190, 3203, 3210, 3216, 3628
Zero-point energy: 794 kJ/mol
Entropy at 298.15 K (vibrations below 60 cm^-1 counted as 60): 566.9 J/(mol K)
Rotational constants (GHz): 0.641, 0.288, 0.260